Computed bond dissociation enthalpies (isolated molecules, 298.15 K, some bonds left out, ±2 kJ/mol)

COC1CC1N(C)C:

bond: radicals formed, bond dissociation enthalpy (kJ/mol)
C-N: C[N]C1CC1OC + [CH3] (methyl radical), 317
C-N: COC1[CH]C1 + C[N]C, 378
C-H: [CH2]N(C)C1CC1OC + [H] (hydrogen atom), 389
C-O: C[O] (methoxy radical) + CN(C)C1[CH]C1, 397
C-H: [CH2]OC1CC1N(C)C + [H] (hydrogen atom), 405
C-H: COC1C[C]1N(C)C + [H] (hydrogen atom), 415
C-H: CO[C]1CC1N(C)C + [H] (hydrogen atom), 434
C-H: COC1[CH]C1N(C)C + [H] (hydrogen atom), 463

COC1CC1OC(C)=O:

C-O: C[O] (methoxy radical) + CC(=O)OC1[CH]C1, 397
C-C: COC1CC1O[C]=O + [CH3] (methyl radical), 397
C-O: COC1[CH]C1 + CC([O])=O, 404
C-H: [CH2]OC1CC1OC(C)=O + [H] (hydrogen atom), 406
C-H: [CH2]C(=O)OC1CC1OC + [H] (hydrogen atom), 412
C-H: CO[C]1CC1OC(C)=O + [H] (hydrogen atom), 431
C-H: COC1C[C]1OC(C)=O + [H] (hydrogen atom), 451
C-H: COC1[CH]C1OC(C)=O + [H] (hydrogen atom), 461

COCC1CC1 (methoxymethylcyclopropane):

C-O: C[O] (methoxy radical) + [CH2]C1CC1, 347
C-O: [CH3] (methyl radical) + [O]CC1CC1, 347
C-H: CO[CH]C1CC1 + [H] (hydrogen atom), 391
C-C: [CH2]OC + [CH]1CC1, 399
C-H: [CH2]OCC1CC1 + [H] (hydrogen atom), 402
C-H: COC[C]1CC1 + [H] (hydrogen atom), 448
C-H: COCC1[CH]C1 + [H] (hydrogen atom), 455

COCC1CC1B(O)O:

C-O: C[O] (methoxy radical) + [CH2]C1CC1B(O)O, 350
C-O: [CH3] (methyl radical) + [O]CC1CC1B(O)O, 353
C-H: CO[CH]C1CC1B(O)O + [H] (hydrogen atom), 389
C-C: [CH2]OC + OB(O)C1[CH]C1, 403
C-H: [CH2]OCC1CC1B(O)O + [H] (hydrogen atom), 406
C-H: COCC1C[C]1B(O)O + [H] (hydrogen atom), 422
C-H: COC[C]1CC1B(O)O + [H] (hydrogen atom), 442
C-H: COCC1[CH]C1B(O)O + [H] (hydrogen atom), 454
O-H: COCC1CC1B([O])O + [H] (hydrogen atom), 479
C-B: COCC1[CH]C1 + O[B]O, 484
B-O: COCC1CC1[B]O + [OH] (hydroxyl radical), 626

COCC1CC1C(=O)O:

C-O: C[O] (methoxy radical) + [CH2]C1CC1C(=O)O, 347
C-O: [CH3] (methyl radical) + [O]CC1CC1C(=O)O, 349
C-H: CO[CH]C1CC1C(=O)O + [H] (hydrogen atom), 387
C-C: [CH2]OC + O=C(O)C1[CH]C1, 404
C-H: [CH2]OCC1CC1C(=O)O + [H] (hydrogen atom), 404
C-C: COCC1[CH]C1 + O=[C]O, 437
C-H: COC[C]1CC1C(=O)O + [H] (hydrogen atom), 450
C-H: COCC1C[C]1C(=O)O + [H] (hydrogen atom), 452
O-H: COCC1CC1C([O])=O + [H] (hydrogen atom), 458
C-O: COCC1CC1[C]=O + [OH] (hydroxyl radical), 458
C-H: COCC1[CH]C1C(=O)O + [H] (hydrogen atom), 461

COCC1CC1CC#N:

C-O: C[O] (methoxy radical) + [CH2]C1CC1CC#N, 348
C-O: [CH3] (methyl radical) + N#CCC1CC1C[O], 348
C-H: COCC1CC1[CH]C#N + [H] (hydrogen atom), 373
C-C: COCC1[CH]C1 + [CH2]C#N, 388
C-H: CO[CH]C1CC1CC#N + [H] (hydrogen atom), 390
C-C: [CH2]OC + N#CCC1[CH]C1, 402
C-H: [CH2]OCC1CC1CC#N + [H] (hydrogen atom), 403
C-H: COCC1C[C]1CC#N + [H] (hydrogen atom), 446
C-H: COC[C]1CC1CC#N + [H] (hydrogen atom), 450
C-H: COCC1[CH]C1CC#N + [H] (hydrogen atom), 457
C-C: [CH2]C1CC1COC + [C]#N, 495